Computed forces (hartree/bohr, ±0.00018) and positions (bohr), distorted molecules. Atoms in the order of the SMILES, hydrogens last

CC(C)NC(=S)NCC#N

Energy above the relaxed shape: 0.0114 hartree

21
forces, positions
C -0.0040 0.0211 0.0518 -0.846 1.686 -5.192
C 0.0193 -0.0144 -0.0238 0.383 2.086 -2.534
C 0.0384 0.0361 -0.0094 -0.371 4.550 -1.369
N -0.0331 -0.0061 -0.0149 -0.345 -0.004 -0.907
C 0.0089 0.0072 0.0065 0.987 -0.810 1.075
S 0.0067 -0.0008 0.0033 3.811 0.317 1.828
N -0.0257 -0.0298 0.0051 -0.204 -2.563 2.498
C 0.0217 0.0150 -0.0179 1.040 -3.868 4.598
C -0.0254 -0.0216 0.0184 -0.695 -5.596 5.792
N 0.0169 0.0165 -0.0123 -2.100 -6.999 6.756
H 0.0060 0.0060 -0.0163 -0.353 3.307 -6.277
H -0.0065 -0.0036 -0.0045 -2.872 1.771 -4.888
H 0.0075 -0.0193 -0.0156 -0.303 -0.073 -5.930
H -0.0214 0.0030 0.0045 2.496 1.956 -2.748
H -0.0067 -0.0048 -0.0012 0.567 4.811 0.460
H -0.0171 0.0025 0.0023 -2.367 4.716 -1.201
H -0.0149 -0.0227 0.0113 0.399 6.202 -2.537
H 0.0236 0.0050 0.0017 -2.244 -0.500 -0.992
H 0.0154 0.0133 0.0080 -1.638 -3.599 1.663
H -0.0040 -0.0056 -0.0019 1.769 -2.446 5.922
H -0.0056 0.0028 0.0051 2.701 -4.919 3.890

Bond to hydrogen, length, relaxed length, force on H away from its neighbour:
C1–H11 2.012 2.057 0.0151
C1–H12 2.050 2.064 0.0056
C1–H13 1.983 2.056 0.0250
C2–H14 2.128 2.057 -0.0219
C3–H15 2.072 2.056 -0.0047
C3–H16 2.010 2.061 0.0174
C3–H17 2.165 2.057 -0.0287
N4–H18 1.965 1.906 -0.0241
N7–H19 1.956 1.903 -0.0217
C8–H20 2.075 2.055 -0.0065
C8–H21 2.089 2.062 -0.0076

CC(=O)CC=C=Cc1ccc(Cl)cc1

Energy above the relaxed shape: 0.0706 hartree

25
forces, positions
C -0.0657 0.0461 -0.0217 -4.050 -2.789 6.649
C 0.0169 0.0019 -0.0499 -4.048 -1.290 4.228
O 0.0091 0.0183 0.0529 -4.730 -2.157 2.144
C -0.1108 -0.0311 -0.0764 -2.704 1.405 4.414
C 0.0532 -0.0070 -0.0161 -2.866 2.692 1.887
C 0.0003 0.0057 -0.0051 -0.772 2.945 0.520
C -0.0087 0.0418 0.0397 1.283 3.301 -0.897
C -0.1157 -0.0484 0.0604 2.353 1.579 -2.700
C 0.1056 -0.0219 -0.0688 4.383 2.113 -3.938
C 0.0120 -0.0004 -0.0305 5.441 0.265 -5.570
C 0.1116 0.0447 -0.0535 4.102 -2.040 -5.961
Cl -0.0054 0.0052 0.0067 5.413 -4.211 -8.114
C -0.1192 -0.0262 0.0797 2.043 -2.506 -4.767
C 0.0485 -0.0099 -0.0512 1.025 -0.740 -2.963
H -0.0091 -0.0302 0.0027 -5.142 -4.385 6.236
H 0.0031 -0.0047 -0.0024 -5.015 -1.645 8.095
H 0.0605 -0.0161 0.0186 -2.265 -3.091 7.239
H -0.0159 0.0262 0.0413 -3.887 2.367 5.618
H 0.0916 -0.0081 0.0340 -0.999 1.004 5.001
H -0.0148 0.0023 0.0065 -4.566 3.171 0.913
H -0.0131 -0.0169 -0.0060 2.366 5.095 -0.530
H 0.0033 0.0182 -0.0005 5.514 3.711 -3.521
H -0.0314 -0.0026 0.0297 7.200 0.589 -6.826
H 0.0064 0.0123 -0.0006 1.047 -4.325 -4.992
H -0.0125 0.0008 0.0105 -0.657 -1.208 -1.991

Bond to hydrogen, length, relaxed length, force on H away from its neighbour:
C1–H15 1.977 2.051 0.0288
C1–H16 2.081 2.059 -0.0057
C1–H17 1.904 2.061 0.0650
C4–H18 1.943 2.067 0.0482
C4–H19 1.847 2.061 0.0971
C5–H20 2.017 2.050 0.0099
C7–H21 2.127 2.050 -0.0220
C9–H22 2.002 2.044 0.0163
C10–H23 2.186 2.041 -0.0427
C13–H24 2.086 2.040 -0.0137
C14–H25 1.998 2.046 0.0154

CSCOC(=O)OCOC(F)(F)F

Energy above the relaxed shape: 0.1571 hartree

20
forces, positions
C -0.1169 0.0550 0.0126 -0.837 1.796 -6.685
S -0.0058 -0.0231 -0.0011 -0.199 4.978 -5.328
C -0.0471 -0.1571 -0.0932 1.237 3.932 -2.455
O 0.0487 0.0294 0.0112 -0.498 2.526 -0.813
C -0.2311 -0.0404 -0.0736 0.927 1.724 1.285
O 0.1580 0.0221 0.0472 2.961 2.021 1.691
O 0.0434 0.0075 0.0396 -0.998 0.305 2.435
C -0.0808 -0.0712 -0.1266 -0.079 -0.856 4.815
O 0.0188 0.0471 0.0310 0.825 -3.301 4.087
C 0.1246 -0.0515 -0.1749 -0.882 -5.086 4.093
F -0.1093 -0.0136 0.1437 -1.772 -5.811 5.993
F -0.0256 0.0362 -0.0219 0.794 -7.372 3.650
F -0.0017 -0.0131 0.0367 -2.390 -4.807 2.025
H 0.0268 0.0102 -0.0018 -2.351 0.747 -5.610
H 0.0009 0.0166 0.0087 -1.774 1.956 -8.553
H 0.0928 -0.0556 -0.0078 0.639 0.823 -7.183
H 0.0693 0.1104 0.0722 2.341 5.111 -1.707
H -0.0321 0.0251 0.0077 2.777 2.415 -3.075
H -0.0333 0.0000 0.0363 -1.718 -1.029 5.828
H 0.1001 0.0661 0.0541 1.263 0.191 5.388

Bond to hydrogen, length, relaxed length, force on H away from its neighbour:
C1–H14 2.133 2.052 -0.0250
C1–H15 2.096 2.055 -0.0069
C1–H16 1.837 2.055 0.1061
C3–H17 1.780 2.056 0.1464
C3–H18 2.249 2.055 -0.0410
C8–H19 1.935 2.050 0.0472
C8–H20 1.796 2.045 0.1306

CC(=O)OC(=O)CCC(=O)Br

Energy above the relaxed shape: 0.0376 hartree

18
forces, positions
C -0.0196 -0.0170 0.0244 -3.136 -4.035 0.816
C 0.0348 -0.0283 0.0781 -0.674 -4.334 2.122
O -0.0251 0.0442 -0.0558 -0.013 -6.029 3.608
O 0.0028 0.0117 -0.0299 0.935 -2.163 2.255
C -0.0475 -0.0680 -0.0360 1.254 -0.787 0.029
O 0.0249 0.0247 0.0349 0.394 -1.637 -1.973
C 0.0496 0.0050 0.0846 2.588 1.574 0.308
C -0.0306 0.0033 -0.0800 2.090 3.536 -1.494
C 0.0543 -0.0189 -0.0045 -0.808 4.327 -1.551
O -0.0221 -0.0022 0.0117 -2.300 3.387 -0.209
Br -0.0037 0.0070 -0.0043 -1.557 6.753 -4.098
H -0.0137 -0.0010 0.0016 -2.832 -4.580 -1.141
H 0.0063 0.0104 -0.0099 -3.809 -2.122 1.018
H 0.0229 0.0005 -0.0253 -4.597 -5.100 1.988
H -0.0365 0.0052 -0.0083 4.738 1.173 0.561
H 0.0062 -0.0081 -0.0044 2.019 2.320 2.188
H -0.0127 0.0189 0.0174 2.586 2.700 -3.423
H 0.0099 0.0127 0.0057 3.196 5.202 -1.300

Bond to hydrogen, length, relaxed length, force on H away from its neighbour:
C1–H12 2.054 2.054 -0.0033
C1–H13 2.038 2.053 0.0067
C1–H14 2.155 2.051 -0.0295
C7–H15 2.202 2.061 -0.0375
C7–H16 2.101 2.054 -0.0085
C8–H17 2.160 2.059 -0.0258
C8–H18 2.009 2.059 0.0165

C[Si](C)(C)[C@H](Cl)CCc1cccs1

Energy above the relaxed shape: 0.0121 hartree

30
forces, positions
C 0.0032 -0.0252 -0.0182 -4.321 -2.732 -0.889
Si 0.0132 0.0129 0.0021 -2.885 -1.708 2.092
C 0.0325 0.0374 -0.0102 -5.205 0.195 3.914
C 0.0080 -0.0044 0.0005 -1.683 -4.437 3.955
C -0.0031 -0.0356 -0.0096 -0.034 0.432 1.227
Cl 0.0053 0.0068 0.0084 1.454 1.299 4.112
C 0.0074 0.0119 0.0216 -0.674 2.686 -0.378
C 0.0129 -0.0064 -0.0033 1.636 4.196 -1.188
C -0.0342 0.0192 -0.0051 3.506 2.615 -2.674
C 0.0186 -0.0042 0.0124 5.757 1.738 -1.911
C 0.0115 -0.0303 -0.0346 6.947 0.228 -3.733
C 0.0251 0.0096 0.0357 5.487 -0.092 -5.933
S -0.0104 0.0050 0.0056 2.795 1.601 -5.701
H -0.0045 0.0059 0.0072 -2.955 -3.779 -2.091
H -0.0039 0.0088 -0.0024 -5.021 -1.214 -2.049
H 0.0018 0.0043 0.0023 -5.888 -4.065 -0.606
H -0.0019 -0.0005 -0.0043 -4.265 0.996 5.585
H 0.0039 -0.0113 0.0069 -5.933 1.811 2.780
H -0.0340 -0.0236 0.0113 -6.710 -0.863 4.570
H 0.0058 0.0028 0.0004 -3.254 -5.716 4.425
H -0.0051 -0.0065 -0.0102 -0.778 -3.755 5.719
H -0.0091 0.0070 0.0096 -0.270 -5.518 2.825
H -0.0120 0.0094 0.0067 1.407 -0.769 0.237
H -0.0090 -0.0074 -0.0152 -1.683 2.075 -2.007
H -0.0008 0.0035 -0.0023 -1.940 3.883 0.727
H -0.0009 -0.0032 0.0024 2.633 4.974 0.437
H -0.0037 0.0079 -0.0085 1.041 5.806 -2.270
H -0.0012 0.0004 -0.0008 6.550 2.138 -0.070
H -0.0177 0.0112 -0.0008 8.798 -0.743 -3.504
H 0.0025 -0.0053 -0.0076 5.954 -1.107 -7.602

Bond to hydrogen, length, relaxed length, force on H away from its neighbour:
C1–H14 2.099 2.063 -0.0100
C1–H15 2.035 2.061 0.0093
C1–H16 2.077 2.063 -0.0038
C3–H17 2.078 2.059 -0.0045
C3–H18 2.104 2.062 -0.0137
C3–H19 1.953 2.062 0.0428
C4–H20 2.080 2.063 -0.0060
C4–H21 2.097 2.059 -0.0129
C4–H22 2.108 2.062 -0.0148
C5–H23 2.121 2.065 -0.0166
C7–H24 2.011 2.067 0.0191
C7–H25 2.063 2.064 0.0013
C8–H26 2.059 2.060 0.0002
C8–H27 2.029 2.062 0.0119
C10–H28 2.044 2.041 -0.0011
C11–H29 2.103 2.040 -0.0208
C12–H30 2.008 2.033 0.0096

CC(=O)C1=CCC[C@H]1c1ccc(Cl)cc1

Energy above the relaxed shape: 0.0725 hartree

28
forces, positions
C -0.0323 0.0118 -0.0821 -5.377 3.489 -1.691
C 0.0929 -0.0096 -0.0845 -2.773 2.742 -2.073
O -0.0476 0.0143 0.0965 -1.789 2.340 -4.349
C -0.0147 -0.0244 -0.0312 -0.958 2.646 0.103
C -0.0237 0.0371 0.0094 -1.620 3.099 2.485
C -0.0137 -0.0880 -0.0050 0.505 2.900 4.285
C 0.0127 -0.0003 -0.0366 2.695 2.231 2.576
C -0.0688 -0.0275 0.0977 1.707 1.514 -0.191
C -0.0022 0.0538 0.0536 1.596 -1.306 -0.731
C -0.0203 -0.0727 0.0060 0.937 -2.949 1.195
C 0.0292 0.0632 -0.0083 0.775 -5.665 0.655
C -0.0248 -0.0369 0.0473 1.640 -6.334 -1.833
Cl 0.0024 0.0095 -0.0060 1.621 -9.639 -2.348
C 0.0086 0.0567 -0.0094 2.340 -4.696 -3.649
C -0.0021 -0.1025 -0.0367 2.354 -1.988 -3.003
H 0.0229 0.0017 0.0404 -6.373 3.499 -3.702
H -0.0196 -0.0213 0.0290 -6.338 2.089 -0.713
H 0.0004 0.0075 0.0116 -5.605 5.355 -0.949
H 0.0150 -0.0121 -0.0045 -3.480 3.920 3.031
H 0.0044 0.0270 -0.0098 0.094 1.163 5.536
H 0.0035 0.0380 0.0260 0.875 4.406 5.450
H 0.0124 0.0092 0.0032 3.742 3.931 2.229
H 0.0052 -0.0038 0.0082 3.956 0.780 3.229
H 0.0469 0.0402 -0.0617 2.643 2.405 -1.533
H 0.0039 -0.0007 -0.0141 0.413 -2.317 3.110
H -0.0015 0.0053 -0.0137 0.430 -7.031 2.175
H 0.0002 -0.0005 0.0044 2.873 -5.317 -5.528
H 0.0109 0.0252 -0.0297 2.795 -0.651 -4.343

Bond to hydrogen, length, relaxed length, force on H away from its neighbour:
C1–H16 2.244 2.051 -0.0464
C1–H17 1.960 2.058 0.0393
C1–H18 2.021 2.059 0.0111
C5–H19 2.105 2.043 -0.0191
C6–H20 2.180 2.066 -0.0280
C6–H21 1.940 2.060 0.0458
C7–H22 2.026 2.058 0.0136
C7–H23 2.030 2.057 0.0086
C8–H24 1.863 2.061 0.0872
C10–H25 2.084 2.045 -0.0142
C11–H26 2.073 2.042 -0.0133
C14–H27 2.049 2.041 -0.0038
C15–H28 1.944 2.044 0.0403

C[S@](=O)/C=C/C(=O)Cc1ccc(Cl)cc1

Energy above the relaxed shape: 0.2255 hartree

26
forces, positions
C 0.0197 -0.0741 0.0845 1.273 -6.898 2.597
S 0.1522 -0.0186 0.3026 -1.691 -5.808 3.331
O -0.1765 0.0313 -0.2686 -3.092 -5.543 1.337
C -0.0661 -0.0231 -0.0668 -0.500 -2.790 4.275
C 0.0306 0.0457 0.0314 -1.567 -1.030 2.796
C 0.0482 0.0483 0.1043 -0.808 1.634 3.263
O -0.0595 -0.0451 -0.0909 0.620 2.368 5.227
C 0.0805 -0.0167 -0.0375 -1.811 3.665 1.598
C 0.0201 0.0374 0.0567 -0.392 3.225 -1.004
C -0.1297 -0.1276 -0.1952 2.206 4.078 -1.387
C -0.1203 0.0113 0.0301 3.451 3.252 -3.802
C -0.0138 -0.0206 0.0161 1.802 2.352 -5.750
Cl -0.0201 0.0058 0.0285 3.312 1.704 -8.792
C 0.1698 0.0909 0.1767 -0.881 1.662 -5.295
C -0.0385 -0.0441 -0.1227 -1.863 2.187 -2.766
H -0.0339 0.0074 -0.0323 2.735 -6.907 4.282
H 0.0160 0.0038 -0.0129 0.779 -8.909 2.355
H 0.0316 0.0319 -0.0656 1.921 -6.012 1.070
H 0.0353 0.0133 0.0397 0.454 -2.668 5.934
H 0.0013 -0.0130 -0.0085 -3.022 -1.273 1.415
H 0.0044 0.0249 0.0298 -1.149 5.491 1.966
H -0.0536 -0.0051 -0.0097 -3.722 3.652 1.378
H 0.1190 0.0705 0.1466 3.373 4.618 -0.252
H 0.0511 0.0104 -0.0079 5.264 3.723 -4.220
H -0.1098 -0.0582 -0.1543 -1.740 1.218 -6.714
H 0.0419 0.0131 0.0259 -4.012 1.699 -2.868

Bond to hydrogen, length, relaxed length, force on H away from its neighbour:
C1–H16 2.231 2.057 -0.0466
C1–H17 2.085 2.055 -0.0060
C1–H18 1.881 2.054 0.0792
C4–H19 1.918 2.048 0.0528
C5–H20 2.021 2.048 0.0064
C8–H21 1.977 2.056 0.0300
C8–H22 1.924 2.061 0.0544
C10–H23 1.715 2.046 0.2002
C11–H24 1.919 2.040 0.0525
C14–H25 1.717 2.041 0.1975
C15–H26 2.206 2.045 -0.0449